Calculated conformers (gas phase, atoms numbered as in the SMILES, hydrogens last, ±0.4 kJ/mol)

**CC(=O)N[C@@H]1[C@@H](Cl)[C@H]2C[C@@H](C(F)(F)F)C[C@H]2S[C@]1(C)C#CC#N**

conformer: shape | energy above the lowest (kJ/mol)
- 1: C1-C2-N4-C5 171°; C2-N4-C5-C6 -132°; C9-C10-C11-F12 63°; N4 on C5 equatorial; Cl7 on C6 equatorial; C9 on C8 axial; C15 on C16 equatorial; C19 on C18 equatorial; C20 on C18 axial | 0.00
- 2: C1-C2-N4-C5 -10°; C2-N4-C5-C6 -109°; C9-C10-C11-F12 62°; N4 on C5 equatorial; Cl7 on C6 equatorial; C9 on C8 axial; C15 on C16 equatorial; C19 on C18 equatorial; C20 on C18 axial | 14.69
- 3: C1-C2-N4-C5 -169°; C2-N4-C5-C6 41°; C9-C10-C11-F12 -177°; N4 on C5 equatorial; Cl7 on C6 equatorial; C9 on C8 axial; C15 on C16 equatorial; C19 on C18 equatorial; C20 on C18 axial | 14.75

**CC(=O)N[C@@H]1[C@H](Cl)[C@@H]2C[C@@H](C(F)(F)F)C[C@H]2S[C@@]1(C)C#CC#N**

- 1: C1-C2-N4-C5 -179°; C2-N4-C5-C6 -118°; C9-C10-C11-F12 -64°; N4 on C5 equatorial; Cl7 on C6 axial; C9 on C8 equatorial; C15 on C16 equatorial; C19 on C18 axial; C20 on C18 equatorial | 0.00
- 2: C1-C2-N4-C5 175°; C2-N4-C5-C6 -114°; C9-C10-C11-F12 176°; N4 on C5 equatorial; Cl7 on C6 axial; C9 on C8 equatorial; C15 on C16 equatorial; C19 on C18 axial; C20 on C18 equatorial | 0.64
- 3: C1-C2-N4-C5 -2°; C2-N4-C5-C6 -117°; C9-C10-C11-F12 -64°; N4 on C5 equatorial; Cl7 on C6 axial; C9 on C8 equatorial; C15 on C16 equatorial; C19 on C18 axial; C20 on C18 equatorial | 14.17

**CC(=O)N[C@@H]1[C@@H](Cl)NCC[C@@H](Br)[C@@]1(NC(C)=O)S(C)(=O)=O**

- 1: C1-C2-N4-C5 171°; C2-N4-C5-C6 -110°; C11-C13-N14-C15 -163°; C13-N14-C15-C16 -162°; C11-C13-S18-C19 77°; hydrogen bond N4-H···O17 2.01 Å | 0.00
- 2: C1-C2-N4-C5 -174°; C2-N4-C5-C6 55°; C11-C13-N14-C15 41°; C13-N14-C15-C16 176°; C11-C13-S18-C19 -142°; hydrogen bond N14-H···O3 1.87 Å | 1.13
- 3: C1-C2-N4-C5 -176°; C2-N4-C5-C6 58°; C11-C13-N14-C15 36°; C13-N14-C15-C16 164°; C11-C13-S18-C19 82°; hydrogen bond N14-H···O3 1.86 Å | 10.56
- 4: C1-C2-N4-C5 -179°; C2-N4-C5-C6 60°; C11-C13-N14-C15 -165°; C13-N14-C15-C16 -177°; C11-C13-S18-C19 -162°; hydrogen bond N8-H···O21 1.99 Å | 30.71

**CC(=O)N[C@@H]1[C@@H](Cl)NCC[C@H](Br)[C@]1(NC(C)=O)S(C)(=O)=O**

- 1: C1-C2-N4-C5 -180°; C2-N4-C5-C6 -132°; C11-C13-N14-C15 -177°; C13-N14-C15-C16 -168°; C11-C13-S18-C19 99° | 0.00
- 2: C1-C2-N4-C5 -172°; C2-N4-C5-C6 -128°; C11-C13-N14-C15 162°; C13-N14-C15-C16 -178°; C11-C13-S18-C19 167° | 9.31
- 3: C1-C2-N4-C5 -163°; C2-N4-C5-C6 100°; C11-C13-N14-C15 59°; C13-N14-C15-C16 171°; C11-C13-S18-C19 107°; hydrogen bond N14-H···O3 1.84 Å | 16.46
- 4: C1-C2-N4-C5 165°; C2-N4-C5-C6 -125°; C11-C13-N14-C15 -80°; C13-N14-C15-C16 172°; C11-C13-S18-C19 148°; hydrogen bond N14-H···O3 1.97 Å | 29.84
- 5: C1-C2-N4-C5 178°; C2-N4-C5-C6 -125°; C11-C13-N14-C15 -173°; C13-N14-C15-C16 -165°; C11-C13-S18-C19 94°; hydrogen bond N4-H···O20 2.11 Å | 33.15

**CC(=O)N[C@@H]1[C@@H](N(C)C)[C@@H](N(C)c2nnoc2F)[C@H]1[Si](C)(C)C**

- 1: C1-C2-N4-C5 -174°; C2-N4-C5-C6 -166°; C5-C6-N7-C8 -176°; C6-C10-N11-C12 45°; C10-N11-C13-N14 -46° | 0.00
- 2: C1-C2-N4-C5 -175°; C2-N4-C5-C6 -165°; C5-C6-N7-C8 -64°; C6-C10-N11-C12 33°; C10-N11-C13-N14 145° | 2.78
- 3: C1-C2-N4-C5 -178°; C2-N4-C5-C6 -118°; C5-C6-N7-C8 -61°; C6-C10-N11-C12 32°; C10-N11-C13-N14 136° | 3.72
- 4: C1-C2-N4-C5 -177°; C2-N4-C5-C6 -159°; C5-C6-N7-C8 -58°; C6-C10-N11-C12 -135°; C10-N11-C13-N14 64° | 9.80
- 5: C1-C2-N4-C5 176°; C2-N4-C5-C6 57°; C5-C6-N7-C8 174°; C6-C10-N11-C12 33°; C10-N11-C13-N14 141° | 11.90

**CC(=O)N[C@@H]1[C@H](N(C)C)[C@@H](N(C)c2nnoc2F)[C@H]1[Si](C)(C)C**

- 1: C1-C2-N4-C5 -179°; C2-N4-C5-C6 178°; C5-C6-N7-C8 75°; C6-C10-N11-C12 -45°; C10-N11-C13-N14 -175° | 0.00
- 2: C1-C2-N4-C5 -180°; C2-N4-C5-C6 -178°; C5-C6-N7-C8 75°; C6-C10-N11-C12 -43°; C10-N11-C13-N14 -4° | 1.89
- 3: C1-C2-N4-C5 176°; C2-N4-C5-C6 -173°; C5-C6-N7-C8 -160°; C6-C10-N11-C12 -46°; C10-N11-C13-N14 0° | 2.11